Reaction thermochemistry, calculated (isolated molecules, 298.15 K, from a machine-learned potential, ±1 kcal/mol)

reaction	heat of reaction (kcal/mol)
CC(=O)Oc1cccc(C(=O)NC[N+](=O)[O-])c1 + ClCl -> O=C(CCl)Oc1cccc(C(=O)NC[N+](=O)[O-])c1 + Cl	-22.4
CC(=O)Oc1cccc(C(=O)NC[N+](=O)[O-])c1 + ClCl -> CC(=O)Oc1cccc(C(=O)NC(Cl)[N+](=O)[O-])c1 + Cl	-23.6